# Bond lengths and angles, computed (gas phase, atoms numbered as in the SMILES, hydrogens last)

## CP(C)[C@@H]1[C@@H](C=O)[C@@H](F)CC[C@@H]1NC(=O)c1ncccn1

| bond | length (Å) |
| --- | --- |
| C1-P2 | 1.836 |
| P2-C3 | 1.840 |
| P2-C4 | 1.871 |
| C4-C5 | 1.540 |
| C5-C6 | 1.512 |
| C6=O7 | 1.207 |
| C5-C8 | 1.530 |
| C8-F9 | 1.403 |
| C8-C10 | 1.509 |
| C10-C11 | 1.521 |
| C11-C12 | 1.527 |
| C12-N13 | 1.454 |
| N13-C14 | 1.352 |
| C14=O15 | 1.216 |
| C14-C16 | 1.518 |
| C16:N17 | 1.330 |
| N17:C18 | 1.333 |
| C18:C19 | 1.388 |
| C19:C20 | 1.386 |
| C20:N21 | 1.333 |
| C12-C4 | 1.535 |
| N21:C16 | 1.336 |

| angle | value (degrees) |
| --- | --- |
| C1-P2-C3 | 98.0 |
| C1-P2-C4 | 99.5 |
| C3-P2-C4 | 101.1 |
| P2-C4-C5 | 111.1 |
| P2-C4-C12 | 110.1 |
| C5-C4-C12 | 111.2 |
| C4-C5-C6 | 112.3 |
| C4-C5-C8 | 112.0 |
| C6-C5-C8 | 107.5 |
| C5-C6-O7 | 123.6 |
| C5-C8-F9 | 107.9 |
| C5-C8-C10 | 112.7 |
| F9-C8-C10 | 108.6 |
| C8-C10-C11 | 110.9 |

## CP(C)[C@@H]1[C@@H](C=O)[C@H](F)CC[C@H]1NC(=O)c1ncccn1

| bond | length (Å) |
| --- | --- |
| C1-P2 | 1.833 |
| P2-C3 | 1.841 |
| P2-C4 | 1.876 |
| C4-C5 | 1.544 |
| C5-C6 | 1.506 |
| C6=O7 | 1.205 |
| C5-C8 | 1.525 |
| C8-F9 | 1.392 |
| C8-C10 | 1.507 |
| C10-C11 | 1.521 |
| C11-C12 | 1.525 |
| C12-N13 | 1.443 |
| N13-C14 | 1.354 |
| C14=O15 | 1.215 |
| C14-C16 | 1.516 |
| C16:N17 | 1.330 |
| N17:C18 | 1.332 |
| C18:C19 | 1.388 |
| C19:C20 | 1.385 |
| C20:N21 | 1.333 |
| C12-C4 | 1.549 |
| N21:C16 | 1.336 |

| angle | value (degrees) |
| --- | --- |
| C1-P2-C3 | 101.1 |
| C1-P2-C4 | 101.8 |
| C3-P2-C4 | 103.0 |
| P2-C4-C5 | 118.4 |
| P2-C4-C12 | 109.5 |
| C5-C4-C12 | 108.0 |
| C4-C5-C6 | 112.8 |
| C4-C5-C8 | 109.7 |
| C6-C5-C8 | 107.4 |
| C5-C6-O7 | 124.6 |
| C5-C8-F9 | 108.6 |
| C5-C8-C10 | 112.4 |
| F9-C8-C10 | 109.3 |
| C8-C10-C11 | 109.9 |

## CP(C)[C@@H]1[C@@H](NC[C@@H]2CCNC2)CCC[C@@H]1OC(=O)[C@H]1CCO1

| bond | length (Å) |
| --- | --- |
| C1-P2 | 1.838 |
| P2-C3 | 1.844 |
| P2-C4 | 1.870 |
| C4-C5 | 1.534 |
| C5-N6 | 1.458 |
| N6-C7 | 1.454 |
| C7-C8 | 1.521 |
| C8-C9 | 1.545 |
| C9-C10 | 1.536 |
| C10-N11 | 1.465 |
| N11-C12 | 1.464 |
| C5-C13 | 1.529 |
| C13-C14 | 1.524 |
| C14-C15 | 1.523 |
| C15-C16 | 1.520 |
| C16-O17 | 1.450 |
| O17-C18 | 1.335 |
| C18=O19 | 1.206 |
| C18-C20 | 1.513 |
| C20-C21 | 1.543 |
| C21-C22 | 1.533 |
| C22-O23 | 1.449 |
| C16-C4 | 1.524 |
| O23-C20 | 1.431 |
| C12-C8 | 1.546 |

| angle | value (degrees) |
| --- | --- |
| C1-P2-C3 | 96.8 |
| C1-P2-C4 | 101.0 |
| C3-P2-C4 | 100.4 |
| P2-C4-C5 | 109.4 |
| P2-C4-C16 | 112.3 |
| C5-C4-C16 | 110.5 |
| C4-C5-N6 | 109.3 |
| C4-C5-C13 | 111.0 |
| N6-C5-C13 | 114.2 |
| C5-N6-C7 | 114.6 |
| N6-C7-C8 | 111.2 |
| C7-C8-C9 | 112.2 |
| C7-C8-C12 | 111.0 |
| C9-C8-C12 | 103.8 |

## CP(C)[C@@H]1[C@H](NC[C@H]2CCNC2)CCC[C@H]1OC(=O)[C@H]1CCO1

| bond | length (Å) |
| --- | --- |
| C1-P2 | 1.839 |
| P2-C3 | 1.837 |
| P2-C4 | 1.869 |
| C4-C5 | 1.536 |
| C5-N6 | 1.462 |
| N6-C7 | 1.455 |
| C7-C8 | 1.515 |
| C8-C9 | 1.540 |
| C9-C10 | 1.551 |
| C10-N11 | 1.470 |
| N11-C12 | 1.461 |
| C5-C13 | 1.531 |
| C13-C14 | 1.523 |
| C14-C15 | 1.525 |
| C15-C16 | 1.516 |
| C16-O17 | 1.446 |
| O17-C18 | 1.346 |
| C18=O19 | 1.200 |
| C18-C20 | 1.513 |
| C20-C21 | 1.543 |
| C21-C22 | 1.534 |
| C22-O23 | 1.447 |
| C16-C4 | 1.524 |
| O23-C20 | 1.425 |
| C12-C8 | 1.532 |

| angle | value (degrees) |
| --- | --- |
| C1-P2-C3 | 97.6 |
| C1-P2-C4 | 100.5 |
| C3-P2-C4 | 100.8 |
| P2-C4-C5 | 112.6 |
| P2-C4-C16 | 110.7 |
| C5-C4-C16 | 109.1 |
| C4-C5-N6 | 110.1 |
| C4-C5-C13 | 110.0 |
| N6-C5-C13 | 110.5 |
| C5-N6-C7 | 113.7 |
| N6-C7-C8 | 111.0 |
| C7-C8-C9 | 114.0 |
| C7-C8-C12 | 114.1 |
| C9-C8-C12 | 102.5 |